**Calculated conformers (gas phase, atoms numbered as in the SMILES, hydrogens last, ±0.1 kcal/mol)**

COC(=O)c1cccc(C(=O)OCCl)c1

conformer: shape | ΔE (kcal/mol)
- 1: C1-O2-C3-O4 0°; O2-C3-C5-C6 -180°; C8-C9-C10-O11 177°; C9-C10-O12-C13 178°; C10-O12-C13-Cl14 -85° | 0.00
- 2: C1-O2-C3-O4 0°; O2-C3-C5-C6 180°; C8-C9-C10-O11 0°; C9-C10-O12-C13 180°; C10-O12-C13-Cl14 -180° | 1.32
- 3: C1-O2-C3-O4 0°; O2-C3-C5-C6 179°; C8-C9-C10-O11 180°; C9-C10-O12-C13 180°; C10-O12-C13-Cl14 180° | 1.40
- 4: C1-O2-C3-O4 0°; O2-C3-C5-C6 0°; C8-C9-C10-O11 180°; C9-C10-O12-C13 180°; C10-O12-C13-Cl14 -179° | 1.78

COC(=O)c1cccc(C(=O)OCF)c1

- 1: C1-O2-C3-O4 1°; O2-C3-C5-C6 180°; C8-C9-C10-O11 -1°; C9-C10-O12-C13 178°; C10-O12-C13-F14 -85° | 0.00
- 2: C1-O2-C3-O4 0°; O2-C3-C5-C6 1°; C8-C9-C10-O11 0°; C9-C10-O12-C13 177°; C10-O12-C13-F14 -84° | 0.13
- 3: C1-O2-C3-O4 0°; O2-C3-C5-C6 0°; C8-C9-C10-O11 -179°; C9-C10-O12-C13 -177°; C10-O12-C13-F14 84° | 0.54
- 4: C1-O2-C3-O4 0°; O2-C3-C5-C6 180°; C8-C9-C10-O11 0°; C9-C10-O12-C13 -180°; C10-O12-C13-F14 -180° | 1.32
- 5: C1-O2-C3-O4 0°; O2-C3-C5-C6 180°; C8-C9-C10-O11 180°; C9-C10-O12-C13 179°; C10-O12-C13-F14 -179° | 1.39